Enthalpies of isomers (calculated, isolated molecules, 298.15 K)

**C12H9ClO3 (±1.1 kJ/mol)**

isomer: relative enthalpy (kJ/mol)
C=C/C=C(\C(=O)C(=O)O)c1ccc(Cl)cc1: 12.0
C=C/C=C(/C(=O)C(=O)O)c1ccc(Cl)cc1: 0.0

**C12H11NO (±3 kJ/mol)**

N#CCCC=C=COc1ccccc1: 183.2
CC#CC(=C=O)Cc1ccc(N)cc1: 176.6
c1coc(-c2ncccc2C2CC2)c1: 106.8
c1ccc(-c2coc(C3CC3)n2)cc1: 49.6
COc1cccc(-c2ccncc2)c1: 0.0

**C10H9ClN2O4 (±1.1 kJ/mol)**

C[C@]1(Cl)[C@@](C#CC#N)(OC(=O)O)[C@@]1(C)C(N)=O: 10.4
C[C@]1(Cl)[C@](C#CC#N)(OC(=O)O)[C@@]1(C)C(N)=O: 9.0
C[C@]1(Cl)[C@](C#CC#N)(OC(=O)O)[C@]1(C)C(N)=O: 7.2
C[C@]1(Cl)[C@@](C#CC#N)(OC(=O)O)[C@]1(C)C(N)=O: 0.0

**C15H16N4O2 (±4 kJ/mol)**

CN(C)c1ccc(C(=O)Cc2cnnc(/C=N/O)c2)cc1: 400.0
CCC(=O)c1cnc(Cc2ccc(/C=N/O)cc2C)nn1: 350.2
C=Cc1c(N)ncc(/C=N/c2ccn(CC)c2)c1C(=O)O: 163.6
COC(=O)c1ccc(CC[C@H]2CNc3cncnc32)cn1: 127.7
CC(=O)N[C@H]1CCc2nc(C(=O)Nc3ccc[nH]3)ccc21: 0.0

**C7H9BO3 (±0.9 kJ/mol)**

OB(O)C/C=C\c1ccco1: 2.0
OB(O)C/C=C/c1ccco1: 0.0

**C10H19NO (±0.9 kJ/mol)**

CC[C@]12CCO[C@H]1[C@@H](N)C[C@@H]2C: 7.2
CC[C@]12CCO[C@H]1[C@H](N)C[C@@H]2C: 6.3
CC[C@]12CCO[C@H]1[C@@H](N)C[C@H]2C: 0.1
CC[C@]12CCO[C@H]1[C@H](N)C[C@H]2C: 0.0

**C11H10O2 (±1 kJ/mol)**

C#CC/C=C\C(=O)Cc1ccco1: 7.4
C#CC/C=C/C(=O)Cc1ccco1: 0.0

**C12H8F3NO2 (±1.2 kJ/mol)**

N#Cc1ccc(/C(O)=C\C(=O)CC(F)(F)F)cc1: 54.5
N#Cc1ccc(/C(O)=C/C(=O)CC(F)(F)F)cc1: 0.0